# Electron affinities of radicals (calculated, isolated molecules, 298.15 K, ±0.4 kcal/mol)

radical: anion, electron affinity (kcal/mol)
CC([CH]C#N)=[N+]=[N-]: CC([CH-]C#N)=[N+]=[N-], 31.0
CC([CH]C(=O)O)=[N+]=[N-]: CC([CH-]C(=O)O)=[N+]=[N-], 33.6
CC(C[NH])=[N+]=[N-]: CC(C[NH-])=[N+]=[N-], 29.8